Conformers, calculated (isolated molecules, atoms numbered as in the SMILES, hydrogens last, from a machine-learned potential, ±0.4 kJ/mol)

O=C(N[C@@H]1CC[C@@H]2CCN[C@@H]2C1)c1c[nH]cn1

conformer: shape | ΔE (kJ/mol)
1: O1-C2-N3-C4 -3°; C2-N3-C4-C5 -84°; O1-C2-C13-C14 -2°; N3 on C4 axial; C8 on C7 equatorial; N10 on C11 axial; hydrogen bond N3-H···N10 2.16 Å | 0.0
2: O1-C2-N3-C4 -2°; C2-N3-C4-C5 -81°; O1-C2-C13-C14 -1°; N3 on C4 equatorial; C8 on C7 axial; N10 on C11 equatorial | 10.7
3: O1-C2-N3-C4 -4°; C2-N3-C4-C5 -82°; O1-C2-C13-C14 -2°; N3 on C4 equatorial; C8 on C7 axial; N10 on C11 equatorial | 12.2
4: O1-C2-N3-C4 0°; C2-N3-C4-C5 62°; O1-C2-C13-C14 0°; N3 on C4 equatorial; C8 on C7 axial; N10 on C11 equatorial | 16.7

O=C(N[C@@H]1CC[C@@H]2CCN[C@H]2C1)c1c[nH]cn1

1: O1-C2-N3-C4 -2°; C2-N3-C4-C5 -81°; O1-C2-C13-C14 -2°; N3 on C4 axial; C8 on C7 equatorial; N10 on C11 equatorial | 0.0
2: O1-C2-N3-C4 1°; C2-N3-C4-C5 -77°; O1-C2-C13-C14 0°; N3 on C4 axial; C8 on C7 equatorial; N10 on C11 equatorial | 0.5
3: O1-C2-N3-C4 3°; C2-N3-C4-C5 -155°; O1-C2-C13-C14 2°; N3 on C4 axial; C8 on C7 equatorial; N10 on C11 equatorial | 1.0
4: O1-C2-N3-C4 -1°; C2-N3-C4-C5 -79°; O1-C2-C13-C14 -1° | 20.8
5: O1-C2-N3-C4 4°; C2-N3-C4-C5 -156°; O1-C2-C13-C14 0° | 22.1

O=C(N[C@@H]1CC[C@H]2CCN[C@@H]2C1)c1c[nH]cn1

1: O1-C2-N3-C4 -3°; C2-N3-C4-C5 -81°; O1-C2-C13-C14 0°; N3 on C4 equatorial; C8 on C7 equatorial; N10 on C11 equatorial | 0.0
2: O1-C2-N3-C4 4°; C2-N3-C4-C5 -153°; O1-C2-C13-C14 1°; N3 on C4 equatorial; C8 on C7 equatorial; N10 on C11 equatorial | 0.4
3: O1-C2-N3-C4 -2°; C2-N3-C4-C5 -80°; O1-C2-C13-C14 -1°; N3 on C4 equatorial; C8 on C7 equatorial; N10 on C11 equatorial | 1.1
4: O1-C2-N3-C4 -1°; C2-N3-C4-C5 65°; O1-C2-C13-C14 0°; N3 on C4 equatorial; C8 on C7 equatorial; N10 on C11 equatorial | 5.8
5: O1-C2-N3-C4 -1°; C2-N3-C4-C5 63°; O1-C2-C13-C14 0°; N3 on C4 equatorial; C8 on C7 equatorial; N10 on C11 equatorial | 7.9